Proton affinities of COc1cc(S)cc(C(C)C)c1 (computed, isolated molecules, 298.15 K, ±2 kJ/mol)

ion formed                 atom  proton affinity (kJ/mol)
COc1cc([SH2+])cc(C(C)C)c1  S     812
C[OH+]c1cc(S)cc(C(C)C)c1   O     791